**Bonds broken and formed, computed (gas phase, 298.15 K, bond dissociation enthalpies in kJ/mol, ±1.9 kJ/mol)**

C[Si](C)(C)C(O)S + C -> CC(O)[Si](C)(C)C + S: ΔH 10 kJ/mol
  broken: C-S in C[Si](C)(C)C(O)S 290, C-H in C 438
  formed: C-C in CC(O)[Si](C)(C)C 338, S-H in S 380